**Calculated geometry and vibrations (gas phase, Å, at the energy minimum)**

CC[C@H]1C[C@H](S(N)(=O)=O)[C@H]([N+](=O)[O-])CN1CSc1cnno1, C10H17N5O5S2:

39
CC[C@H]1C[C@H](S(N)(=O)=O)[C@H]([N+](=O)[O-])CN1CSc1cnno1 C10H17N5O5S2
N -0.4269 2.0533 2.3657
H -1.1001 0.4673 0.1975
C 0.1979 0.6831 -2.2393
C 1.9445 -0.5252 0.8536
H -0.5908 -0.8786 4.7239
O -2.5558 1.8893 -2.2764
O 0.7437 -2.1859 3.0961
C 1.2627 -0.6868 -0.5055
C 1.0705 0.0965 1.9461
C -2.5640 0.5729 -2.0652
H 1.2605 -3.0295 -2.0690
H 3.0677 -1.7390 -0.9352
N -0.7554 -0.3894 3.8579
H 2.3031 -1.4952 1.1951
H -0.1204 1.6962 -2.4690
H -1.7087 -0.0958 3.7023
N -4.4432 1.3984 -1.2890
O -1.6361 1.9192 2.2449
O -1.0782 -1.3945 1.5951
N -3.8157 2.3824 -1.7332
H -0.6314 2.0934 -0.3197
C 0.4621 1.3716 1.3676
H 0.9480 0.3748 -2.9596
H 2.7986 -0.3676 -1.9759
S -1.2561 -0.4189 -2.6256
H -4.0851 -0.7153 -1.1066
H 1.0540 -1.7401 -3.2412
C -3.7294 0.2368 -1.4492
S -0.0757 -1.1368 2.5799
C -0.2534 1.1411 0.0525
H 1.6768 0.3433 2.8180
C 2.2977 -1.2179 -1.5068
O 0.1303 2.6825 3.2480
H 0.4451 -1.4136 -0.4127
H 2.8140 0.1237 0.7222
H 2.5833 -2.5939 -3.1472
C 1.7645 -2.1927 -2.5516
N 0.7167 0.6216 -0.9101
H 1.2846 2.0693 1.2217

Vibrational wavenumbers, cm⁻¹: 19, 36, 41, 49, 58, 78, 86, 96, 105, 134, 149, 190, 206, 213, 233, 244, 259, 262, 286, 292, 302, 325, 357, 410, 417, 442, 454, 483, 486, 499, 510, 539, 556, 574, 586, 642, 647, 668, 690, 718, 744, 762, 794, 803, 807, 898, 917, 924, 936, 965, 969, 981, 1005, 1026, 1052, 1070, 1078, 1093, 1109, 1121, 1128, 1151, 1177, 1183, 1190, 1200, 1247, 1258, 1280, 1294, 1304, 1313, 1325, 1336, 1342, 1359, 1370, 1384, 1395, 1405, 1407, 1418, 1423, 1427, 1436, 1472, 1482, 1498, 1510, 1512, 1514, 1545, 1580, 1615, 2995, 3036, 3043, 3045, 3052, 3075, 3087, 3099, 3104, 3112, 3113, 3119, 3122, 3171, 3303, 3542, 3667
Zero-point energy: 792.9 kJ/mol
Entropy at 298.15 K (vibrations below 60 cm^-1 counted as 60): 643.8 J/(mol K)
Rotational constants (GHz): 0.310, 0.215, 0.162

CC[C@H]1C[C@H](S(N)(=O)=O)[C@@H]([N+](=O)[O-])CN1CSc1cnno1, C10H17N5O5S2:

39
CC[C@H]1C[C@H](S(N)(=O)=O)[C@@H]([N+](=O)[O-])CN1CSc1cnno1 C10H17N5O5S2
O -0.4614 -3.2351 1.1758
N 0.2147 -0.1615 -1.0422
C -0.9610 -1.0153 -0.9787
H 0.8520 -1.1804 -2.8153
H 4.3110 0.6311 0.9959
C -0.1593 2.2939 -2.6947
H -1.5674 -0.8507 -1.8665
C -1.1265 3.1345 -2.2492
H 1.3685 -1.5243 0.1043
H -2.6267 -2.6096 3.5287
H 2.2149 1.3779 -0.2456
H -2.6568 -1.3258 0.3106
O -0.1389 -2.2120 3.4227
C 0.4088 -0.0523 1.3592
N 0.7571 4.0656 -1.7300
H -1.5243 -0.1234 2.2995
S -0.8654 -2.3207 2.1994
C 2.4453 0.3298 -0.0387
C -1.7924 -0.6673 0.2393
H 0.2790 1.0312 1.3474
C 3.3267 0.2147 1.2004
H 1.0059 -0.3106 2.2309
H 2.9140 0.7544 2.0499
H 3.4590 -0.8277 1.4938
C -0.9822 -0.6665 1.5261
H 1.7718 0.2663 -2.3617
C 1.1356 -0.4482 0.0748
N -2.4036 0.7047 0.0095
O -2.2076 1.5872 0.8269
H 3.0167 -0.0468 -0.8868
O 1.0334 2.8252 -2.4056
N -2.4399 -2.6635 2.5370
O -3.0775 0.8214 -1.0007
N -0.4865 4.2069 -1.6743
H -2.6978 -3.5587 2.1462
S -0.2356 0.7779 -3.5367
H -0.6953 -2.0774 -0.9184
C 0.7864 -0.1805 -2.3658
H -2.1947 3.0359 -2.2676

Vibrational wavenumbers, cm⁻¹: 23, 28, 46, 47, 56, 62, 79, 94, 103, 121, 144, 183, 204, 214, 232, 241, 271, 276, 285, 299, 312, 341, 367, 376, 416, 426, 452, 482, 488, 506, 524, 544, 582, 631, 638, 661, 672, 688, 704, 736, 765, 776, 816, 825, 828, 877, 900, 919, 925, 945, 974, 975, 1011, 1022, 1048, 1060, 1086, 1090, 1108, 1117, 1135, 1136, 1171, 1177, 1190, 1208, 1235, 1264, 1277, 1294, 1300, 1318, 1326, 1334, 1351, 1356, 1371, 1382, 1394, 1403, 1405, 1417, 1419, 1421, 1433, 1486, 1486, 1500, 1504, 1510, 1523, 1561, 1595, 1612, 2951, 2980, 3009, 3038, 3042, 3061, 3086, 3097, 3105, 3117, 3121, 3127, 3134, 3180, 3302, 3530, 3640
Zero-point energy: 793.3 kJ/mol
Entropy at 298.15 K (vibrations below 60 cm^-1 counted as 60): 645.4 J/(mol K)
Rotational constants (GHz): 0.414, 0.175, 0.157